# Bond strengths of CC1(NN)OC1NN, computed (isolated molecules, 298.15 K, ±0.5 kcal/mol)

bond: radicals formed, bond dissociation enthalpy (kcal/mol)
- N-N: CC1(NN)OC1[NH] + [NH2], 63.2
- N-N: CC1([NH])OC1NN + [NH2], 63.7
- C-N: C[C]1OC1NN + [NH]N, 73.5
- C-N: CC1(NN)[CH]O1 + [NH]N, 75.5
- N-H: CC1([N]N)OC1NN + [H], 77.8
- N-H: CC1(NN)OC1[N]N + [H], 79.5
- N-H: CC1(N[NH])OC1NN + [H], 83.8
- N-H: CC1(NN)OC1N[NH] + [H], 84.3
- C-C: [CH3] + NN[C]1OC1NN, 91.6
- C-H: CC1(NN)O[C]1NN + [H], 100.0
- C-H: [CH2]C1(NN)OC1NN + [H], 100.1